# Torsional energies of C=Cc1cc(-c2ccc(Cl)cc2)[nH]n1 (computed, isolated molecules, the rest relaxed at each angle, atoms numbered as in the SMILES, hydrogens last, from a machine-learned potential, ±0.004 eV)

C4-C5-C6-C7 angle (degrees)	torsional energy (eV)
0	0.017
60	0.044
120	0.044
180	0.017
240	0.044
300	0.044